# Conformers of C=C/C=C(/[SiH3])C(=O)C=C, calculated (gas phase, atoms numbered as in the SMILES, hydrogens last, ±0.1 kcal/mol)

conformer: shape, relative energy (kcal/mol)
1: C1-C2-C3-C4 180°; C3-C4-C6-O7 -117°; C4-C6-C8-C9 5°, 0.00
2: C1-C2-C3-C4 -178°; C3-C4-C6-O7 -143°; C4-C6-C8-C9 -173°, 0.19
3: C1-C2-C3-C4 36°; C3-C4-C6-O7 -134°; C4-C6-C8-C9 172°, 2.61
4: C1-C2-C3-C4 37°; C3-C4-C6-O7 -111°; C4-C6-C8-C9 3°, 2.84